**Calculated conformers (gas phase, atoms numbered as in the SMILES, hydrogens last, from a machine-learned potential, ±0.1 kcal/mol)**

CS(=O)(=O)[C@H]1CCCC[C@@H]2NCNC[C@H]12:

conformer	shape	energy above the lowest (kcal/mol)
1	C1-S2-C5-C6 -57°; C9 on C10 axial; C5 on C15 equatorial	0.00
2	C1-S2-C5-C6 68°; C9 on C10 axial; C5 on C15 equatorial	0.68
3	C1-S2-C5-C6 178°; C9 on C10 axial; C5 on C15 equatorial	1.54
4	C1-S2-C5-C6 69°; C9 on C10 axial; C5 on C15 equatorial	2.21
5	C1-S2-C5-C6 -56°; C9 on C10 axial; C5 on C15 equatorial	2.46

NC(=O)[C@H]1C[C@H](F)c2nncnc2O[C@H]1C(=O)O:

conformer	shape	energy above the lowest (kcal/mol)
1	H19-N1-C2-O3 -178°; N1-C2-C4-C5 80°; O14-C15-C16-O17 10°; C15-C16-O18-H27 -4°; hydrogen bond O18-H···O3 1.66 Å	0.00
2	H19-N1-C2-O3 -9°; N1-C2-C4-C5 150°; O14-C15-C16-O17 175°; C15-C16-O18-H27 2°; hydrogen bond N1-H···O17 2.22 Å	0.55
3	H19-N1-C2-O3 -10°; N1-C2-C4-C5 84°; O14-C15-C16-O17 172°; C15-C16-O18-H27 9°	2.26
4	H19-N1-C2-O3 -7°; N1-C2-C4-C5 151°; O14-C15-C16-O17 166°; C15-C16-O18-H27 -177°; hydrogen bond N1-H···O17 2.18 Å	2.52
5	H19-N1-C2-O3 2°; N1-C2-C4-C5 -96°; O14-C15-C16-O17 2°; C15-C16-O18-H27 -179°	2.84